Conformers, calculated (gas phase, atoms numbered as in the SMILES, hydrogens last, machine-learned potential, ±0.1 kcal/mol)

NNc1cc(/C=N/O)nnc1/C=N/[C@@H]1C[C@H]2CCCC[C@H]2O1

| conformer | shape | ΔE (kcal/mol) |
| --- | --- | --- |
| 1 | H23-N1-N2-C3 123°; N1-N2-C3-C4 -2°; C4-C5-C6-N7 -1°; C6-N7-O8-H28 179°; N10-C11-C12-N13 179°; C15 on C16 equatorial; O22 on C21 axial; hydrogen bond N2-H···N13 1.93 Å | 0.00 |
| 2 | H23-N1-N2-C3 -127°; N1-N2-C3-C4 6°; C4-C5-C6-N7 -1°; C6-N7-O8-H28 180°; N10-C11-C12-N13 179°; C15 on C16 equatorial; O22 on C21 axial; hydrogen bond N2-H···N13 1.93 Å | 0.02 |
| 3 | H23-N1-N2-C3 127°; N1-N2-C3-C4 -6°; C4-C5-C6-N7 -1°; C6-N7-O8-H28 180°; N10-C11-C12-N13 -179°; C15 on C16 equatorial; O22 on C21 axial; hydrogen bond N2-H···N13 1.93 Å | 0.88 |
| 4 | H23-N1-N2-C3 121°; N1-N2-C3-C4 -1°; C4-C5-C6-N7 0°; C6-N7-O8-H28 180°; N10-C11-C12-N13 179°; hydrogen bond N2-H···N13 1.93 Å | 3.11 |

NNc1cc(CC(=O)[C@@H]2CNCCC[C@H]2NN)ccc1C(F)F

| conformer | shape | ΔE (kcal/mol) |
| --- | --- | --- |
| 1 | H24-N1-N2-C3 150°; N1-N2-C3-C4 -12°; C4-C5-C6-C7 58°; C5-C6-C7-O8 -100°; C6-C7-C9-C10 57° | 0.00 |
| 2 | H24-N1-N2-C3 161°; N1-N2-C3-C4 -10°; C4-C5-C6-C7 51°; C5-C6-C7-O8 -111°; C6-C7-C9-C10 -96°; hydrogen bond N11-H···O8 2.26 Å | 0.03 |
| 3 | H24-N1-N2-C3 -95°; N1-N2-C3-C4 -11°; C4-C5-C6-C7 112°; C5-C6-C7-O8 125°; C6-C7-C9-C10 -64° | 1.78 |
| 4 | H24-N1-N2-C3 79°; N1-N2-C3-C4 -12°; C4-C5-C6-C7 140°; C5-C6-C7-O8 82°; C6-C7-C9-C10 -155° | 2.51 |
| 5 | H24-N1-N2-C3 148°; N1-N2-C3-C4 -23°; C4-C5-C6-C7 101°; C5-C6-C7-O8 110°; C6-C7-C9-C10 -109° | 3.25 |

NNc1cc(COc2cnncc2C(=O)Nc2ncno2)on1

| conformer | shape | ΔE (kcal/mol) |
| --- | --- | --- |
| 1 | H24-N1-N2-C3 -30°; N1-N2-C3-C4 167°; C4-C5-C6-O7 -8°; C5-C6-O7-C8 179°; C6-O7-C8-C9 1° | 0.00 |
| 2 | H24-N1-N2-C3 32°; N1-N2-C3-C4 -164°; C4-C5-C6-O7 95°; C5-C6-O7-C8 97°; C6-O7-C8-C9 68° | 0.56 |
| 3 | H24-N1-N2-C3 82°; N1-N2-C3-C4 165°; C4-C5-C6-O7 -26°; C5-C6-O7-C8 -147°; C6-O7-C8-C9 -28° | 1.23 |
| 4 | H24-N1-N2-C3 -33°; N1-N2-C3-C4 -34°; C4-C5-C6-O7 32°; C5-C6-O7-C8 -179°; C6-O7-C8-C9 -2° | 2.75 |

NNc1cc(Cc2ncccn2)cc2c1OCN2

| conformer | shape | ΔE (kcal/mol) |
| --- | --- | --- |
| 1 | H19-N1-N2-C3 85°; N1-N2-C3-C4 -27°; C4-C5-C6-C7 73°; C5-C6-C7-N8 87° | 0.00 |
| 2 | H19-N1-N2-C3 34°; N1-N2-C3-C4 25°; C4-C5-C6-C7 82°; C5-C6-C7-N8 91° | 0.07 |
| 3 | H19-N1-N2-C3 84°; N1-N2-C3-C4 -26°; C4-C5-C6-C7 -82°; C5-C6-C7-N8 -88° | 0.09 |
| 4 | H19-N1-N2-C3 152°; N1-N2-C3-C4 -26°; C4-C5-C6-C7 102°; C5-C6-C7-N8 -85° | 1.42 |
| 5 | H19-N1-N2-C3 92°; N1-N2-C3-C4 27°; C4-C5-C6-C7 108°; C5-C6-C7-N8 -88° | 1.50 |